# Computed bond strengths (isolated molecules, 298.15 K, some bonds left out, ±2 kJ/mol)

## NC1C(=O)NC1CF

bond: radicals formed | bond dissociation enthalpy (kJ/mol)
C-F: [CH2]C1NC(=O)C1N + [F] | 466.1
C-H: NC1C(=O)NC1[CH]F + [H] | 415.3
N-H: [NH]C1C(=O)NC1CF + [H] | 414.8
C-H: NC1[C](CF)NC1=O + [H] | 405.0
C-C: NC1[CH]NC1=O + [CH2]F | 380.7
C-N: [NH2] + O=C1[CH]C(CF)N1 | 367.8
C-H: N[C]1C(=O)NC1CF + [H] | 365.5

## C#CC=CC=CS

C-C: [C]#C + [CH]=CC=CS | 587.0
C-H: [C]#CC=CC=CS + [H] | 526.8
C-C: [CH]=CC#C + [CH]=CS | 503.0
C-H: C#CC=CC=[C]S + [H] | 442.6
C-H: C#C[C]=CC=CS + [H] | 430.6
C-H: C#CC=[C]C=CS + [H] | 424.3
C-H: C#CC=C[C]=CS + [H] | 416.6
C-S: [CH]=CC=CC#C + [SH] | 368.5
S-H: C#CC=CC=C[S] + [H] | 319.7

## CSc1cccc2ccc(C(C)C)cc12

C-H: CSc1[c]ccc2ccc(C(C)C)cc12 + [H] | 473.3
C-H: CSc1cc[c]c2ccc(C(C)C)cc12 + [H] | 473.1
C-H: CSc1cccc2[c]cc(C(C)C)cc12 + [H] | 471.8
C-H: CSc1c[c]cc2ccc(C(C)C)cc12 + [H] | 471.6
C-H: CSc1cccc2ccc(C(C)C)[c]c12 + [H] | 470.4
C-H: CSc1cccc2c[c]c(C(C)C)cc12 + [H] | 468.9
C-H: [CH2]C(C)c1ccc2cccc(SC)c2c1 + [H] | 425.1
C-C: CSc1cccc2cc[c]cc12 + C[CH]C | 423.7
C-H: [CH2]Sc1cccc2ccc(C(C)C)cc12 + [H] | 394.3
C-S: C[S] + CC(C)c1ccc2ccc[c]c2c1 | 360.7
C-H: CSc1cccc2ccc([C](C)C)cc12 + [H] | 359.1
C-C: C[CH]c1ccc2cccc(SC)c2c1 + [CH3] | 315.5
C-S: [CH3] + CC(C)c1ccc2cccc([S])c2c1 | 271.4

## Cc1ccc(C=CC(O)c2ccc(C)cc2)cc1

C-C: Cc1cc[c]cc1 + [CH]=CC(O)c1ccc(C)cc1 | 492.1
C-H: Cc1c[c]c(C(O)C=Cc2ccc(C)cc2)cc1 + [H] | 471.2
C-H: Cc1[c]cc(C=CC(O)c2ccc(C)cc2)cc1 + [H] | 470.3
C-H: Cc1[c]cc(C(O)C=Cc2ccc(C)cc2)cc1 + [H] | 470.0
C-H: Cc1c[c]c(C=CC(O)c2ccc(C)cc2)cc1 + [H] | 469.0
C-H: Cc1ccc(C=[C]C(O)c2ccc(C)cc2)cc1 + [H] | 459.2
O-H: Cc1ccc(C=CC([O])c2ccc(C)cc2)cc1 + [H] | 445.2
C-H: Cc1ccc([C]=CC(O)c2ccc(C)cc2)cc1 + [H] | 434.8
C-C: [CH3] + Cc1ccc(C(O)C=Cc2cc[c]cc2)cc1 | 433.5
C-C: Cc1ccc(C=CC(O)c2cc[c]cc2)cc1 + [CH3] | 431.9
C-H: [CH2]c1ccc(C(O)C=Cc2ccc(C)cc2)cc1 + [H] | 373.6
C-H: [CH2]c1ccc(C=CC(O)c2ccc(C)cc2)cc1 + [H] | 368.5
C-C: [CH]=Cc1ccc(C)cc1 + Cc1ccc([CH]O)cc1 | 360.8
C-C: Cc1ccc(C=C[CH]O)cc1 + Cc1cc[c]cc1 | 338.0
C-O: Cc1ccc([CH]C=Cc2ccc(C)cc2)cc1 + [OH] | 305.3
C-H: Cc1ccc(C=C[C](O)c2ccc(C)cc2)cc1 + [H] | 297.0

## O=C(Nc1nccs1)c1ccccc1

C-H: O=C(Nc1nc[c]s1)c1ccccc1 + [H] | 495.9
C-H: O=C(Nc1n[c]cs1)c1ccccc1 + [H] | 479.3
C-H: O=C(Nc1nccs1)c1cc[c]cc1 + [H] | 472.7
C-H: O=C(Nc1nccs1)c1c[c]ccc1 + [H] | 472.7
C-N: [NH]C(=O)c1ccccc1 + [c]1nccs1 | 466.7
C-H: O=C(Nc1nccs1)c1[c]cccc1 + [H] | 463.6
C-C: O=[C]Nc1nccs1 + [c]1ccccc1 | 432.8
N-H: O=C([N]c1nccs1)c1ccccc1 + [H] | 391.3
C-N: O=[C]c1ccccc1 + [NH]c1nccs1 | 339.3

## CN(C)c1cccc(C=COC(F)(F)F)c1

C-F: CN(C)c1cccc(C=CO[C](F)F)c1 + [F] | 534.4
C-C: CN(C)c1c[c]ccc1 + [CH]=COC(F)(F)F | 499.8
C-H: CN(C)c1cc[c]c(C=COC(F)(F)F)c1 + [H] | 475.3
C-H: CN(C)c1c[c]cc(C=COC(F)(F)F)c1 + [H] | 470.3
C-H: CN(C)c1cccc(C=[C]OC(F)(F)F)c1 + [H] | 468.6
C-H: CN(C)c1[c]ccc(C=COC(F)(F)F)c1 + [H] | 466.6
C-H: CN(C)c1[c]c(C=COC(F)(F)F)ccc1 + [H] | 463.2
C-O: [CH]=Cc1cccc(N(C)C)c1 + [O]C(F)(F)F | 457.8
C-H: CN(C)c1cccc([C]=COC(F)(F)F)c1 + [H] | 445.9
C-N: C[N]C + FC(F)(F)OC=Cc1c[c]ccc1 | 397.4
C-H: [CH2]N(C)c1cccc(C=COC(F)(F)F)c1 + [H] | 379.1
C-O: CN(C)c1cccc(C=C[O])c1 + F[C](F)F | 299.5
C-N: [CH3] + C[N]c1cccc(C=COC(F)(F)F)c1 | 294.4